Reaction thermochemistry (calculated, gas phase, 298.15 K, machine-learned potential, ±0.03 eV):

| reaction | type | heat of reaction (eV) |
| --- | --- | --- |
| CCCc1nncs1 + O[N+](=O)[O-] (nitric acid) -> CCCc1nnc([N+](=O)[O-])s1 + O (water) | nitration of the aromatic ring with nitric acid | -0.889 |
| O=C(CO)C(O)Cl + C (methane) -> CC(=O)C(O)Cl + CO (methanol) | exchange of groups with methane | 0.185 |
| CC(CO)CCC(N)=O + C (methane) -> CC(C)CCC(N)=O + CO (methanol) | exchange of groups with methane | 0.368 |
| CSC(CN)C(=O)O + C (methane) -> CCN (ethylamine) + CSCC(=O)O | exchange of groups with methane | 0.298 |
| CSC1CCC(C)C1 + ClCl (chlorine) -> CSC1CC(C)CC1Cl + Cl (hydrogen chloride) | chlorination of a saturated carbon | -1.404 |
| C=CCNCOC + Cl (hydrogen chloride) -> COCNCC(C)Cl | addition of hydrogen chloride to the C=C bond | -0.837 |